**Geometry (computed, gas phase, Å, at the energy minimum)**

N#C[C@H](Cl)Cc1ccccc1, C9H8ClN

19
N#C[C@H](Cl)Cc1ccccc1 C9H8ClN
H 0.162 -2.113 -2.494
N -3.154 1.019 -0.785
C 1.034 -2.461 -0.563
H -1.340 1.145 1.784
H -0.361 0.253 -2.038
Cl -1.604 3.443 1.414
C -1.285 1.763 0.891
C 1.359 -1.901 0.667
C 0.102 1.655 0.254
C 1.067 -0.566 0.920
C 0.449 0.222 -0.050
H 1.330 -0.129 1.875
C 0.417 -1.683 -1.536
H 1.262 -3.498 -0.764
H 1.845 -2.499 1.425
C -2.342 1.351 -0.033
H 0.119 2.267 -0.648
H 0.814 2.078 0.961
C 0.125 -0.348 -1.280

Rotational constants (GHz): 2.057, 0.535, 0.459

N#C[C@H](F)CC1CCC1, C7H10FN

19
N#C[C@H](F)CC1CCC1 C7H10FN
F -0.882 1.227 -3.057
N 2.326 1.726 -2.222
C 0.133 -1.290 1.934
H 1.070 -1.845 -0.058
C 0.206 -1.363 0.393
C -0.678 0.859 -0.719
C -0.072 0.657 -2.093
H -1.685 0.437 -0.749
H -1.552 0.096 1.752
H -0.460 -2.040 2.450
H -0.153 0.892 2.500
H 1.128 -1.257 2.373
C -0.463 0.128 1.791
H 1.139 0.601 0.406
H 0.017 -0.406 -2.326
H -0.768 1.930 -0.531
C 1.267 1.263 -2.192
H -0.705 -1.798 -0.021
C 0.132 0.183 0.367

Rotational constants (GHz): 2.964, 0.897, 0.794

N#C[C@H](F)CCl, C3H3ClFN

9
N#C[C@H](F)CCl C3H3ClFN
H 0.386 1.328 -0.628
H 0.154 0.646 1.755
H -0.253 -1.009 1.235
F 1.814 0.027 -0.079
Cl -1.971 0.527 0.753
C 0.020 -0.581 -1.415
C 0.483 0.288 -0.321
C -0.282 0.042 0.966
N -0.351 -1.268 -2.266

Rotational constants (GHz): 4.067, 2.034, 1.424

N#C[C@H](N)CCN, C4H9N3

16
N#C[C@H](N)CCN C4H9N3
N -1.273 -0.944 -0.890
H -1.837 -1.781 -0.827
H 0.141 -1.748 0.397
H 2.004 -0.277 -0.325
H 0.931 0.549 -1.452
N -0.671 1.712 0.214
H 1.345 1.756 0.678
H -1.408 1.028 0.083
H -0.948 2.353 0.945
H 0.589 -1.931 -1.292
C 0.551 1.015 0.582
C 0.124 -1.249 -0.573
H -1.350 -0.612 -1.843
N 0.371 -0.212 2.912
C 0.968 0.014 -0.501
C 0.464 0.327 1.892

Rotational constants (GHz): 3.474, 2.011, 1.732

N#C[C@H](O)CC1CC1, C6H9NO

17
N#C[C@H](O)CC1CC1 C6H9NO
O -0.602 0.709 -2.020
H 0.306 0.445 -1.842
H 1.525 1.470 -0.114
H 0.511 -1.413 0.408
H -2.411 0.503 -1.184
C -0.928 0.241 0.359
C -1.546 -1.382 -1.390
C 1.670 0.463 0.252
C 0.438 -0.348 0.583
H -0.910 1.313 0.565
N -1.614 -2.515 -1.608
H 0.905 1.023 2.256
C -1.422 0.061 -1.076
H 2.527 -0.053 -0.152
H -1.653 -0.217 1.036
C 1.298 0.196 1.683
H 1.906 -0.498 2.242

Rotational constants (GHz): 3.535, 1.341, 1.183

N#C[C@H](O)C[N+](=O)[O-], C3H4N2O3

12
N#C[C@H](O)C[N+](=O)[O-] C3H4N2O3
C -0.657 -0.663 -0.324
N 1.160 0.941 0.345
H -0.240 1.314 -1.144
H -1.288 -0.889 -1.184
C 0.289 0.445 -0.767
H 0.582 -1.649 0.748
C -1.551 -0.177 0.751
O 1.364 0.187 1.290
O 1.629 2.053 0.218
O -0.009 -1.853 0.014
N -2.249 0.230 1.577
H 0.969 0.061 -1.524

Rotational constants (GHz): 3.150, 1.646, 1.401